# Isomers, computed (gas phase, 298.15 K)

## C9H14O2S (±0.01 eV)

isomer	enthalpy above the lowest of these (eV)
C[S@](=O)[C@H]1CC[C@H](C2CC2)C1=O	0.031
C[S@](=O)[C@H]1CC[C@@H](C2CC2)C1=O	0.005
C[S@](=O)[C@@H]1CC[C@@H](C2CC2)C1=O	0.003
C[S@](=O)[C@@H]1CC[C@H](C2CC2)C1=O	0.000

## C7H13ClO2 (±0.009 eV)

isomer	enthalpy above the lowest of these (eV)
CO[C@H]1CC[C@H](CO)[C@H]1Cl	0.075
CO[C@H]1CC[C@@H](CO)[C@H]1Cl	0.069
CO[C@H]1CC[C@H](CO)[C@@H]1Cl	0.015
CO[C@H]1CC[C@@H](CO)[C@@H]1Cl	0.000

## C6H9NO2 (±0.008 eV)

isomer	enthalpy above the lowest of these (eV)
NC(=O)C/C=C\CC=O	0.029
NC(=O)C/C=C/CC=O	0.000

## C12H17FN2O2S2 (±0.04 eV)

isomer	enthalpy above the lowest of these (eV)
NC(=O)[C@]1(/N=C/[C@H]2CS[C@H]3COCC[C@H]23)[C@@H](S)[C@H]1F	0.515
CSc1ncccc1CO[C@H]1N[C@@H](OCF)CCS1	0.000

## C15H15N5O3 (±0.014 eV)

isomer	enthalpy above the lowest of these (eV)
CNc1cncc([C@H](O)c2cnc3conc3c2)c1C/C=N\O	0.002
CNc1cncc([C@H](O)c2cnc3conc3c2)c1C/C=N/O	0.000

## C13H10F3N5 (±0.04 eV)

isomer	enthalpy above the lowest of these (eV)
FC(F)(F)/C(=N/c1nnnc2c1CCC2)c1ccccn1	2.562
FC(F)(F)c1cccnc1CNc1ccc2[nH]cnc2n1	0.000

## C8H15NS (±0.009 eV)

isomer	enthalpy above the lowest of these (eV)
C1C[C@H]2CCSCN[C@H]2C1	0.112
C1C[C@H]2CCSCN[C@@H]2C1	0.000

## C7H8O2S2 (±0.009 eV)

isomer	enthalpy above the lowest of these (eV)
C[S@](=O)c1ccc([C@@H]2CO2)s1	0.001
C[S@](=O)c1ccc([C@H]2CO2)s1	0.000